Enthalpies of homolysis of CS(=O)(=O)CC(=O)NCN, calculated (isolated molecules, 298.15 K, ±2 kJ/mol)

| bond | radicals formed | enthalpy of homolysis (kJ/mol) |
| --- | --- | --- |
| C-S | C[S](=O)=O + [CH2]C(=O)NCN | 288.8 |
| C-S | methyl radical, [CH3] + NCNC(=O)C[S](=O)=O | 310.7 |
| C-N | [CH2]NC(=O)CS(C)(=O)=O + amino radical, [NH2] | 345.7 |
| C-C | [CH2]S(C)(=O)=O + NCN[C]=O | 381.9 |
| C-H | CS(=O)(=O)CC(=O)N[CH]N + hydrogen atom, [H] | 388.2 |
| C-N | CS(=O)(=O)CC([NH])=O + [CH2]N | 398.5 |
| C-H | CS(=O)(=O)[CH]C(=O)NCN + hydrogen atom, [H] | 418.5 |
| C-N | CS(=O)(=O)C[C]=O + [NH]CN | 426.3 |
| N-H | CS(=O)(=O)CC(=O)NC[NH] + hydrogen atom, [H] | 430.6 |
| C-H | [CH2]S(=O)(=O)CC(=O)NCN + hydrogen atom, [H] | 438.2 |
| N-H | CS(=O)(=O)CC(=O)[N]CN + hydrogen atom, [H] | 461.1 |